Proton affinities, computed (isolated molecules, 298.15 K, from a machine-learned potential, ±0.5 kcal/mol)

N#CC(O)CN

ion formed: atom, proton affinity (kcal/mol)
N#CC(O)C[NH3+]: N, 209.3
[NH+]#CC(O)CN: N, 188.4

O=[N+]([O-])c1noc(S)n1

O=[N+]([O-])c1noc(S)[nH+]1: N, 187.7
O=[N+]([O-])c1nc(S)o[nH+]1: N, 182.1
O=[N+]([O-])c1noc([SH2+])n1: S, 149.2

COC(=O)C(C)CCl

COC(=[OH+])C(C)CCl: O, 201.2
C[OH+]C(=O)C(C)CCl: O, 184.2

COCc1ccc(N)s1

COCc1ccc([NH3+])s1: N, 209.2

2-cyanomethylfuran (N#CCc1ccco1)

[NH+]#CCc1ccco1: N, 190.6

COc1cccc(F)n1

COc1cccc(F)[nH+]1: N, 212.8
C[OH+]c1cccc(F)n1: O, 180.8

CC(C)(S)CC=O

CC(C)([SH2+])CC=O: S, 199.1
CC(C)(S)CC=[OH+]: O, 198.5